**Computed reaction energies (isolated molecules, 298.15 K, machine-learned potential, ±3 kJ/mol)**

reaction: type, ΔH (kJ/mol), ΔG (kJ/mol)
CNc1c([N+](=O)[O-])ncc2cccnc12 + water (O) ⇌ CNc1cncc2cccnc12 + nitric acid (O[N+](=O)[O-]): reverse of the nitration of the aromatic ring with nitric acid, 108, 101
CNc1cncc2cc([N+](=O)[O-])cnc12 + water (O) ⇌ CNc1cncc2cccnc12 + nitric acid (O[N+](=O)[O-]): reverse of the nitration of the aromatic ring with nitric acid, 118, 113
CNc1cncc2ccc(Cl)nc12 + hydrogen chloride (Cl) ⇌ CNc1cncc2cccnc12 + chlorine (ClCl): reverse of the chlorination of the aromatic ring, 131, 129
ClCNc1cncc2cccnc12 + hydrogen chloride (Cl) ⇌ CNc1cncc2cccnc12 + chlorine (ClCl): reverse of the chlorination of a saturated carbon, 132, 129
CNc1cncc2cc(Cl)cnc12 + hydrogen chloride (Cl) ⇌ CNc1cncc2cccnc12 + chlorine (ClCl): reverse of the chlorination of the aromatic ring, 118, 117
C=Cc1cccnc1S(C)(=O)=O + ethane (CC) ⇌ C=C(C)c1cccnc1S(C)(=O)=O + methane (C): reverse of the exchange of groups with methane, -19, -15
C=C(C)c1cc([N+](=O)[O-])cnc1S(C)(=O)=O + water (O) ⇌ C=C(C)c1cccnc1S(C)(=O)=O + nitric acid (O[N+](=O)[O-]): reverse of the nitration of the aromatic ring with nitric acid, 111, 105
propene (C=CC) + Cc1cccnc1S(C)(=O)=O ⇌ C=C(C)c1cccnc1S(C)(=O)=O + methane (C): reverse of the exchange of groups with methane, -16, -7
C=C(CCl)c1cccnc1S(C)(=O)=O + hydrogen chloride (Cl) ⇌ C=C(C)c1cccnc1S(C)(=O)=O + chlorine (ClCl): reverse of the chlorination of a saturated carbon, 118, 115
CC(C)(O)c1cccnc1S(C)(=O)=O ⇌ C=C(C)c1cccnc1S(C)(=O)=O + water (O): reverse of the addition of water to the C=C bond, 44, -10
CC(C)(Cl)c1cccnc1S(C)(=O)=O ⇌ C=C(C)c1cccnc1S(C)(=O)=O + hydrogen chloride (Cl): reverse of the addition of hydrogen chloride to the C=C bond, 41, -9
C=C(C)c1cc(Cl)cnc1S(C)(=O)=O + hydrogen chloride (Cl) ⇌ C=C(C)c1cccnc1S(C)(=O)=O + chlorine (ClCl): reverse of the chlorination of the aromatic ring, 117, 115
CC(Br)(CBr)c1cccnc1S(C)(=O)=O ⇌ C=C(C)c1cccnc1S(C)(=O)=O + bromine (BrBr): reverse of the addition of bromine to the C=C bond, 86, 32
CS(=O)(=O)c1cccc(C(=O)C(N)Cl)c1 + hydrogen chloride (Cl) ⇌ CS(=O)(=O)c1cccc(C(=O)CN)c1 + chlorine (ClCl): reverse of the chlorination of a saturated carbon, 138, 132
CS(=O)(=O)c1cccc(C(O)CN)c1 ⇌ CS(=O)(=O)c1cccc(C(=O)CN)c1 + hydrogen ([H][H]): reverse of the hydrogenation of the C=O bond, 68, 28
CS(=O)(=O)c1cccc(C(=O)CN)c1[N+](=O)[O-] + water (O) ⇌ CS(=O)(=O)c1cccc(C(=O)CN)c1 + nitric acid (O[N+](=O)[O-]): reverse of the nitration of the aromatic ring with nitric acid, 77, 70
CC(=O)c1cccc(S(C)(=O)=O)c1 + methylamine (CN) ⇌ CS(=O)(=O)c1cccc(C(=O)CN)c1 + methane (C): reverse of the exchange of groups with methane, -18, -10
CS(=O)(=O)c1cccc(C(CN)=NO)c1 + water (O) ⇌ CS(=O)(=O)c1cccc(C(=O)CN)c1 + hydroxylamine (NO): reverse of the oxime formation, 39, 30
CS(=O)(=O)c1cccc(C(O)(O)CN)c1 ⇌ CS(=O)(=O)c1cccc(C(=O)CN)c1 + water (O): reverse of the hydration of the carbonyl group, 34, -19
COC(O)(CN)c1cccc(S(C)(=O)=O)c1 ⇌ CS(=O)(=O)c1cccc(C(=O)CN)c1 + methanol (CO): reverse of the addition of methanol to the carbonyl group, 52, -7
NCC(=O)c1cccc(S(=O)(=O)CCl)c1 + hydrogen chloride (Cl) ⇌ CS(=O)(=O)c1cccc(C(=O)CN)c1 + chlorine (ClCl): reverse of the chlorination of a saturated carbon, 97, 94
O=CC1CC(Cl)OC1=O + hydrogen ([H][H]) ⇌ O=C1OC(Cl)CC1CO: reverse of the loss of hydrogen from the alcohol, -87, -48
O=C1OC(Cl)CC1C(O)Cl + hydrogen chloride (Cl) ⇌ O=C1OC(Cl)CC1CO + chlorine (ClCl): reverse of the chlorination of a saturated carbon, 131, 127
C=C1CC(Cl)OC1=O + water (O) ⇌ O=C1OC(Cl)CC1CO: reverse of the loss of water, -43, 4
O=C1OC=CC1CO + hydrogen chloride (Cl) ⇌ O=C1OC(Cl)CC1CO: reverse of the loss of hydrogen chloride, -68, -24
CC1CC(Cl)OC1=O + methanol (CO) ⇌ O=C1OC(Cl)CC1CO + methane (C): reverse of the exchange of groups with methane, -29, -19
O=C1OC(Cl)C(Cl)C1CO + hydrogen chloride (Cl) ⇌ O=C1OC(Cl)CC1CO + chlorine (ClCl): reverse of the chlorination of a saturated carbon, 111, 107
O=C1OC(O)CC1CO + hydrogen chloride (Cl) ⇌ O=C1OC(Cl)CC1CO + water (O): reverse of the exchange of chlorine for hydroxyl, 8, 5
CC(=O)C1CCC(S(C)=O)C1CCO + water (O) ⇌ CSC1CCC(C(C)=O)C1CCO + hydrogen peroxide (OO): reverse of the oxidation of the sulfur atom with hydrogen peroxide, 218, 208
CSC1CCC(C(C)O)C1CCO ⇌ CSC1CCC(C(C)=O)C1CCO + hydrogen ([H][H]): reverse of the hydrogenation of the C=O bond, 52, 13
CN=C(C)C1CCC(SC)C1CCO + water (O) ⇌ CSC1CCC(C(C)=O)C1CCO + methylamine (CN): reverse of the imine formation with methylamine, -5, -11
CSC1CCC(C(C)=O)C1CC=O + hydrogen ([H][H]) ⇌ CSC1CCC(C(C)=O)C1CCO: reverse of the loss of hydrogen from the alcohol, -79, -38
CSC1CCC(C(C)=O)C1C(Cl)CO + hydrogen chloride (Cl) ⇌ CSC1CCC(C(C)=O)C1CCO + chlorine (ClCl): reverse of the chlorination of a saturated carbon, 123, 120
CSC1CCC(C(C)(O)C#N)C1CCO ⇌ CSC1CCC(C(C)=O)C1CCO + hydrogen cyanide (C#N): reverse of the addition of hydrogen cyanide to the carbonyl group, 38, -12
COC(C)(O)C1CCC(SC)C1CCO ⇌ CSC1CCC(C(C)=O)C1CCO + methanol (CO): reverse of the addition of methanol to the carbonyl group, 12, -43
CSC1CCC(C(C)(O)O)C1CCO ⇌ CSC1CCC(C(C)=O)C1CCO + water (O): reverse of the hydration of the carbonyl group, 6, -47
CCOC + dimethyl ether (COC) ⇌ COCCOC + methane (C): reverse of the exchange of groups with methane, -17, -10
COCC(Cl)OC + hydrogen chloride (Cl) ⇌ COCCOC + chlorine (ClCl): reverse of the chlorination of a saturated carbon, 143, 141
COCCOCCl + hydrogen chloride (Cl) ⇌ COCCOC + chlorine (ClCl): reverse of the chlorination of a saturated carbon, 137, 135